Computed conformers (gas phase, atoms numbered as in the SMILES, hydrogens last, from a machine-learned potential, ±0.004 eV)

NC[C@]1(C[C@H]2CN[C@H]3NC[C@@H]3C2)SCC[C@H]1F:

| conformer | shape | ΔE (eV) |
| --- | --- | --- |
| 1 | H18-N1-C2-C3 -69°; N1-C2-C3-C4 179°; C2-C3-C4-C5 -66°; C3-C4-C5-C6 107°; C4 on C5 axial; N9 on C8 equatorial; C10 on C11 equatorial | 0.000 |
| 2 | H18-N1-C2-C3 -62°; N1-C2-C3-C4 -52°; C2-C3-C4-C5 -43°; C3-C4-C5-C6 175°; C4 on C5 axial; N9 on C8 equatorial; C10 on C11 equatorial | 0.067 |
| 3 | H18-N1-C2-C3 176°; N1-C2-C3-C4 -175°; C2-C3-C4-C5 -61°; C3-C4-C5-C6 103°; C4 on C5 axial; N9 on C8 equatorial; C10 on C11 equatorial | 0.114 |
| 4 | H18-N1-C2-C3 -173°; N1-C2-C3-C4 -63°; C2-C3-C4-C5 -46°; C3-C4-C5-C6 175°; C4 on C5 axial; N9 on C8 equatorial; C10 on C11 equatorial | 0.136 |
| 5 | H18-N1-C2-C3 72°; N1-C2-C3-C4 175°; C2-C3-C4-C5 167°; C3-C4-C5-C6 73°; C4 on C5 axial; N9 on C8 equatorial; C10 on C11 equatorial | 0.148 |

NC[C@]1(C[C@H]2CN[C@H]3NC[C@@H]3C2)SCC[C@@H]1F:

| conformer | shape | ΔE (eV) |
| --- | --- | --- |
| 1 | H18-N1-C2-C3 -87°; N1-C2-C3-C4 -67°; C2-C3-C4-C5 173°; C3-C4-C5-C6 153° | 0.000 |
| 2 | H18-N1-C2-C3 170°; N1-C2-C3-C4 -47°; C2-C3-C4-C5 -49°; C3-C4-C5-C6 169° | 0.060 |
| 3 | H18-N1-C2-C3 -174°; N1-C2-C3-C4 57°; C2-C3-C4-C5 70°; C3-C4-C5-C6 164° | 0.083 |
| 4 | H18-N1-C2-C3 -65°; N1-C2-C3-C4 -59°; C2-C3-C4-C5 -46°; C3-C4-C5-C6 170° | 0.092 |

NC[C@]1(C[C@H]2CN[C@@H]3NC[C@H]3C2)SCC[C@H]1F:

| conformer | shape | ΔE (eV) |
| --- | --- | --- |
| 1 | H18-N1-C2-C3 -68°; N1-C2-C3-C4 -172°; C2-C3-C4-C5 -46°; C3-C4-C5-C6 175°; C4 on C5 equatorial; N9 on C8 equatorial; C10 on C11 equatorial | 0.000 |
| 2 | H18-N1-C2-C3 -177°; N1-C2-C3-C4 78°; C2-C3-C4-C5 -63°; C3-C4-C5-C6 100°; C4 on C5 equatorial; N9 on C8 equatorial; C10 on C11 equatorial | 0.011 |
| 3 | H18-N1-C2-C3 -169°; N1-C2-C3-C4 68°; C2-C3-C4-C5 -141°; C3-C4-C5-C6 166°; C4 on C5 equatorial; N9 on C8 equatorial; C10 on C11 equatorial | 0.033 |
| 4 | H18-N1-C2-C3 71°; N1-C2-C3-C4 173°; C2-C3-C4-C5 48°; C3-C4-C5-C6 63°; C4 on C5 equatorial; N9 on C8 equatorial; C10 on C11 equatorial | 0.042 |
| 5 | H18-N1-C2-C3 -67°; N1-C2-C3-C4 177°; C2-C3-C4-C5 53°; C3-C4-C5-C6 -87°; C4 on C5 equatorial; N9 on C8 equatorial; C10 on C11 equatorial | 0.069 |

C[C@](N)(C#N)[C@H]1CO1:

| conformer | shape | ΔE (eV) |
| --- | --- | --- |
| 1 | C1-C2-N3-H12 -62°; C1-C2-C6-C7 102° | 0.000 |
| 2 | C1-C2-N3-H12 62°; C1-C2-C6-C7 -151° | 0.053 |
| 3 | C1-C2-N3-H12 73°; C1-C2-C6-C7 -147° | 0.067 |
| 4 | C1-C2-N3-H12 -164°; C1-C2-C6-C7 -129° | 0.093 |
| 5 | C1-C2-N3-H12 -56°; C1-C2-C6-C7 -23° | 0.110 |

CC(=O)CC[C@](N)(C#N)C(F)(F)F:

| conformer | shape | ΔE (eV) |
| --- | --- | --- |
| 1 | C1-C2-C4-C5 166°; C2-C4-C5-C6 -61°; C4-C5-C6-N7 103°; C5-C6-N7-H21 -171°; C5-C6-C10-F11 -174°; hydrogen bond N7-H···O3 2.06 Å | 0.000 |
| 2 | C1-C2-C4-C5 -174°; C2-C4-C5-C6 82°; C4-C5-C6-N7 -40°; C5-C6-N7-H21 -51°; C5-C6-C10-F11 -178°; hydrogen bond N7-H···O3 2.19 Å | 0.037 |
| 3 | C1-C2-C4-C5 -171°; C2-C4-C5-C6 -171°; C4-C5-C6-N7 65°; C5-C6-N7-H21 -178°; C5-C6-C10-F11 -179° | 0.040 |
| 4 | C1-C2-C4-C5 -179°; C2-C4-C5-C6 -175°; C4-C5-C6-N7 64°; C5-C6-N7-H21 -178°; C5-C6-C10-F11 60° | 0.040 |
| 5 | C1-C2-C4-C5 -156°; C2-C4-C5-C6 91°; C4-C5-C6-N7 72°; C5-C6-N7-H21 -178°; C5-C6-C10-F11 62° | 0.075 |

CC(C)[C@H]1CC(=O)N(C(F)(F)F)C1:

| conformer | shape | ΔE (eV) |
| --- | --- | --- |
| 1 | C1-C2-C4-C5 61°; C6-N8-C9-F10 -57° | 0.000 |
| 2 | C1-C2-C4-C5 172°; C6-N8-C9-F10 -67° | 0.055 |
| 3 | C1-C2-C4-C5 -57°; C6-N8-C9-F10 55° | 0.056 |
| 4 | C1-C2-C4-C5 68°; C6-N8-C9-F10 -178° | 0.065 |
| 5 | C1-C2-C4-C5 175°; C6-N8-C9-F10 -57° | 0.071 |